Conformers, computed (isolated molecules, atoms numbered as in the SMILES, hydrogens last, from a machine-learned potential, ±0.4 kJ/mol)

CC(=O)O[C@@H]1CC[C@@H](Oc2ccccc2)CC1:

conformer,shape,ΔE (kJ/mol)
1,C1-C2-O4-C5 178°; C2-O4-C5-C6 -81°; C7-C8-O9-C10 -77°; C8-O9-C10-C11 177°; O4 on C5 equatorial; O9 on C8 equatorial,0.00
2,C1-C2-O4-C5 179°; C2-O4-C5-C6 -82°; C7-C8-O9-C10 -77°; C8-O9-C10-C11 176°; O4 on C5 equatorial; O9 on C8 equatorial,0.05
3,C1-C2-O4-C5 -180°; C2-O4-C5-C6 -81°; C7-C8-O9-C10 -161°; C8-O9-C10-C11 1°; O4 on C5 equatorial; O9 on C8 equatorial,0.08
4,C1-C2-O4-C5 179°; C2-O4-C5-C6 -82°; C7-C8-O9-C10 62°; C8-O9-C10-C11 -93°; O4 on C5 equatorial; O9 on C8 equatorial,14.55

CS(=O)(=O)[C@]1(O)CCNCC[C@H](CCO)C1:

conformer,shape,ΔE (kJ/mol)
1,C1-S2-C5-O6 54°; S2-C5-O6-H20 80°; C11-C12-C13-C14 -179°; C12-C13-C14-O15 -50°; C13-C14-O15-H35 -58°; hydrogen bond O6-H···O15 1.84 Å,0.00
2,C1-S2-C5-O6 52°; S2-C5-O6-H20 80°; C11-C12-C13-C14 151°; C12-C13-C14-O15 44°; C13-C14-O15-H35 66°; hydrogen bond O6-H···O15 1.81 Å,7.94
3,C1-S2-C5-O6 -45°; S2-C5-O6-H20 -166°; C11-C12-C13-C14 -64°; C12-C13-C14-O15 172°; C13-C14-O15-H35 65°; hydrogen bond O6-H···N9 1.86 Å,14.95
4,C1-S2-C5-O6 63°; S2-C5-O6-H20 58°; C11-C12-C13-C14 60°; C12-C13-C14-O15 168°; C13-C14-O15-H35 175°,17.89
5,C1-S2-C5-O6 51°; S2-C5-O6-H20 -166°; C11-C12-C13-C14 -64°; C12-C13-C14-O15 176°; C13-C14-O15-H35 62°; hydrogen bond O6-H···N9 1.89 Å,21.62

CCc1cccc2cc(CO)[nH]c12:

conformer,shape,ΔE (kJ/mol)
1,C1-C2-C3-C4 -102°; C8-C9-C10-O11 130°; C9-C10-O11-H25 -60°,0.00
2,C1-C2-C3-C4 -103°; C8-C9-C10-O11 -131°; C9-C10-O11-H25 60°,0.08
3,C1-C2-C3-C4 102°; C8-C9-C10-O11 -144°; C9-C10-O11-H25 -170°,4.58

O=C(CC1CC1)SC[SiH3]:

conformer,shape,ΔE (kJ/mol)
1,O1-C2-C3-C4 70°; C2-C3-C4-C5 153°; O1-C2-S7-C8 -4°; C2-S7-C8-Si9 -82°,0.00
2,O1-C2-C3-C4 -67°; C2-C3-C4-C5 -84°; O1-C2-S7-C8 -1°; C2-S7-C8-Si9 -84°,0.82
3,O1-C2-C3-C4 -65°; C2-C3-C4-C5 -83°; O1-C2-S7-C8 1°; C2-S7-C8-Si9 -179°,2.50
4,O1-C2-C3-C4 65°; C2-C3-C4-C5 152°; O1-C2-S7-C8 -2°; C2-S7-C8-Si9 169°,2.59